Reaction thermochemistry (computed, isolated molecules, 298.15 K, ±0.03 eV)

| reaction | ΔH (eV) | ΔG (eV) | log10 K |
| --- | --- | --- | --- |
| COCC(=O)OCS + chlorine (ClCl) ⇌ COCC(=O)OC(S)Cl + hydrogen chloride (Cl) | -1.094 | -1.082 | 18.3 |
| COCC(=O)OCS + methane (C) ⇌ CCOC + O=COCS | 0.274 | 0.188 | -3.2 |
| O=C(Nc1ccccc1)Nc1cnn[nH]1 + chlorine (ClCl) ⇌ O=C(Nc1ccc(Cl)cc1)Nc1cnn[nH]1 + hydrogen chloride (Cl) | -1.225 | -1.196 | 20.2 |
| O=C(Nc1ccccc1)Nc1cnn[nH]1 + nitric acid (O[N+](=O)[O-]) ⇌ O=C(Nc1ccccc1)Nc1[nH]nnc1[N+](=O)[O-] + water (O) | -1.323 | -1.230 | 20.8 |
| CCc1ccccc1C(=O)O + chlorine (ClCl) ⇌ CCc1ccc(Cl)cc1C(=O)O + hydrogen chloride (Cl) | -1.251 | -1.232 | 20.8 |
| CCc1ccccc1C(=O)O + methane (C) ⇌ ethane (CC) + Cc1ccccc1C(=O)O | 0.095 | 0.051 | -0.9 |